## Calculated dissociation curves (isolated molecules, molecules kept rigid in the shapes that they have in contact, zero with the same shapes far apart, ±0.1 kcal/mol)

### CC(=O)[C@@H](O)[SiH3] and ammonia (N), H···N

distance (Å): interaction energy (kcal/mol)
1.45: -3.4
1.65: -8.8
1.85: -10.0
2.05: -9.4
2.25: -8.1
2.55: -6.0
2.85: -4.3
3.35: -2.3
3.85: -1.3
4.85: -0.4
5.85: -0.1
7.85: 0.0

### N#CC1=CCC1 and N-methylacetamide (CNC(C)=O), C···O

2.71: -4.3
2.91: -7.1
3.11: -7.7
3.31: -7.4
3.51: -6.6
3.81: -5.4
4.11: -4.2
4.61: -2.9
5.11: -2.0
6.11: -1.0
7.11: -0.6
9.11: -0.2

### CC(N)(N)C#N and fluoromethane (CF), N···C

2.88: -4.0
3.08: -5.8
3.28: -6.2
3.48: -6.0
3.68: -5.4
3.98: -4.4
4.28: -3.4
4.78: -2.3
5.28: -1.5
6.28: -0.7
7.28: -0.4
9.28: -0.2

### C[C@@H](N)N(C)C and acetamide (CC(N)=O), N···H

1.61: -3.4
1.81: -7.6
2.01: -8.5
2.21: -8.0
2.41: -7.0
2.71: -5.3
3.01: -3.9
3.51: -2.3
4.01: -1.4
5.01: -0.5
6.01: -0.2
8.01: -0.1

### O=C[C@@H](O)Cl and furan (c1ccoc1), H···O

1.50: -1.1
1.70: -5.4
1.90: -6.3
2.10: -5.9
2.30: -5.0
2.60: -3.6
2.90: -2.5
3.40: -1.4
3.90: -0.8
4.90: -0.3
5.90: -0.1
7.90: 0.0

### ammonia (N) and phenol (Oc1ccccc1), N···H

1.48: -3.5
1.68: -8.2
1.88: -9.2
2.08: -8.7
2.28: -7.6
2.58: -5.9
2.88: -4.4
3.38: -2.7
3.88: -1.8
4.88: -0.8
5.88: -0.4
7.88: -0.2